Molecules relaxed and distorted, calculated positions (Å). Atoms in the order of the SMILES, hydrogens last

C=C(CO/C=C/CC)CC(=O)O

Relaxed:
C1: at (1.361, -0.514, -3.090)
C2: at (1.477, -0.437, -1.764)
C3: at (0.323, -0.011, -0.911)
O4: at (0.167, -0.973, 0.124)
C5: at (-0.815, -0.713, 1.027)
C6: at (-1.645, 0.333, 1.058)
C7: at (-2.699, 0.479, 2.114)
C8: at (-4.106, 0.507, 1.525)
C9: at (2.755, -0.775, -1.058)
C10: at (3.349, 0.380, -0.295)
O11: at (2.939, 1.510, -0.273)
O12: at (4.446, -0.008, 0.389)
H13: at (0.422, -0.302, -3.581)
H14: at (2.201, -0.785, -3.713)
H15: at (-0.592, 0.050, -1.506)
H16: at (0.523, 0.968, -0.467)
H17: at (-0.860, -1.496, 1.771)
H18: at (-1.592, 1.106, 0.303)
H19: at (-2.529, 1.400, 2.675)
H20: at (-2.612, -0.342, 2.829)
H21: at (-4.857, 0.642, 2.301)
H22: at (-4.210, 1.326, 0.812)
H23: at (-4.320, -0.422, 0.997)
H24: at (2.593, -1.584, -0.345)
H25: at (3.508, -1.123, -1.765)
H26: at (4.773, 0.781, 0.840)

0.210 eV higher:
C1: at (1.361, -0.501, -3.072)
C2: at (1.491, -0.477, -1.754)
C3: at (0.323, -0.021, -0.905)
O4: at (0.178, -1.005, 0.144)
C5: at (-0.804, -0.722, 1.033)
C6: at (-1.633, 0.330, 1.094)
C7: at (-2.714, 0.484, 2.129)
C8: at (-4.123, 0.493, 1.520)
C9: at (2.761, -0.750, -1.065)
C10: at (3.333, 0.369, -0.300)
O11: at (2.943, 1.495, -0.301)
O12: at (4.463, 0.009, 0.391)
H13: at (0.428, -0.293, -3.578)
H14: at (2.202, -0.809, -3.703)
H15: at (-0.603, 0.048, -1.493)
H16: at (0.504, 0.991, -0.442)
H17: at (-0.841, -1.494, 1.785)
H18: at (-1.586, 1.116, 0.330)
H19: at (-2.507, 1.427, 2.660)
H20: at (-2.573, -0.349, 2.833)
H21: at (-4.866, 0.642, 2.304)
H22: at (-4.184, 1.307, 0.828)
H23: at (-4.346, -0.419, 1.001)
H24: at (2.624, -1.591, -0.354)
H25: at (3.473, -1.126, -1.759)
H26: at (4.750, 0.829, 0.830)

Cc1ccc(C=C=C[S@@](C)=O)cc1

Relaxed:
C1: at (2.958, 0.853, 3.589)
C2: at (2.149, 0.297, 2.452)
C3: at (0.980, 0.941, 2.032)
C4: at (0.225, 0.446, 0.983)
C5: at (0.620, -0.718, 0.316)
C6: at (-0.154, -1.274, -0.802)
C7: at (-1.293, -0.790, -1.241)
C8: at (-2.397, -0.267, -1.694)
S9: at (-2.339, 1.033, -2.924)
C10: at (-3.295, 0.140, -4.158)
O11: at (-3.217, 2.121, -2.439)
C12: at (1.783, -1.364, 0.729)
C13: at (2.536, -0.861, 1.785)
H14: at (3.325, 1.851, 3.353)
H15: at (2.355, 0.933, 4.494)
H16: at (3.815, 0.220, 3.808)
H17: at (0.662, 1.845, 2.536)
H18: at (-0.673, 0.963, 0.671)
H19: at (0.245, -2.158, -1.288)
H20: at (-3.388, -0.514, -1.325)
H21: at (-3.437, 0.819, -4.994)
H22: at (-4.257, -0.127, -3.726)
H23: at (-2.743, -0.744, -4.471)
H24: at (2.102, -2.266, 0.222)
H25: at (3.437, -1.376, 2.092)

0.291 eV higher:
C1: at (2.963, 0.854, 3.598)
C2: at (2.161, 0.315, 2.445)
C3: at (0.980, 0.934, 2.017)
C4: at (0.231, 0.463, 1.002)
C5: at (0.641, -0.739, 0.299)
C6: at (-0.145, -1.297, -0.764)
C7: at (-1.302, -0.827, -1.227)
C8: at (-2.407, -0.285, -1.708)
S9: at (-2.329, 1.026, -2.920)
C10: at (-3.293, 0.153, -4.133)
O11: at (-3.234, 2.116, -2.485)
C12: at (1.770, -1.362, 0.734)
C13: at (2.540, -0.865, 1.777)
H14: at (3.373, 1.883, 3.399)
H15: at (2.371, 0.937, 4.481)
H16: at (3.794, 0.206, 3.810)
H17: at (0.678, 1.847, 2.515)
H18: at (-0.692, 0.970, 0.692)
H19: at (0.245, -2.181, -1.265)
H20: at (-3.363, -0.533, -1.354)
H21: at (-3.427, 0.806, -5.013)
H22: at (-4.208, -0.144, -3.697)
H23: at (-2.733, -0.738, -4.469)
H24: at (2.104, -2.265, 0.248)
H25: at (3.425, -1.336, 2.085)

N#C[C@@H](CC1CC1)c1ccccc1

Relaxed:
N1: at (-2.033, 0.512, 2.572)
C2: at (-1.177, 0.321, 1.819)
C3: at (-0.125, 0.052, 0.833)
C4: at (-0.605, -1.031, -0.153)
C5: at (-0.949, -2.329, 0.522)
C6: at (-0.775, -3.612, -0.235)
C7: at (0.163, -3.270, 0.891)
C8: at (0.298, 1.308, 0.102)
C9: at (-0.580, 2.364, -0.115)
C10: at (-0.178, 3.469, -0.859)
C11: at (1.105, 3.526, -1.391)
C12: at (1.988, 2.473, -1.173)
C13: at (1.585, 1.371, -0.431)
H14: at (0.730, -0.345, 1.384)
H15: at (0.200, -1.193, -0.874)
H16: at (-1.460, -0.642, -0.709)
H17: at (-1.785, -2.285, 1.208)
H18: at (-1.494, -4.400, -0.072)
H19: at (-0.391, -3.546, -1.242)
H20: at (1.170, -2.978, 0.629)
H21: at (0.078, -3.827, 1.811)
H22: at (-1.577, 2.331, 0.307)
H23: at (-0.868, 4.286, -1.021)
H24: at (1.416, 4.384, -1.968)
H25: at (2.989, 2.512, -1.577)
H26: at (2.274, 0.552, -0.261)

0.736 eV higher:
N1: at (-2.008, 0.459, 2.578)
C2: at (-1.217, 0.336, 1.849)
C3: at (-0.120, 0.090, 0.822)
C4: at (-0.584, -1.032, -0.157)
C5: at (-0.942, -2.336, 0.503)
C6: at (-0.764, -3.628, -0.266)
C7: at (0.148, -3.294, 0.883)
C8: at (0.313, 1.275, 0.095)
C9: at (-0.590, 2.359, -0.092)
C10: at (-0.179, 3.499, -0.853)
C11: at (1.125, 3.544, -1.412)
C12: at (1.963, 2.489, -1.204)
C13: at (1.604, 1.379, -0.436)
H14: at (0.713, -0.366, 1.403)
H15: at (0.186, -1.211, -0.896)
H16: at (-1.465, -0.644, -0.695)
H17: at (-1.801, -2.318, 1.182)
H18: at (-1.516, -4.421, -0.080)
H19: at (-0.394, -3.538, -1.253)
H20: at (1.172, -2.940, 0.604)
H21: at (0.087, -3.862, 1.799)
H22: at (-1.577, 2.326, 0.284)
H23: at (-0.889, 4.274, -1.048)
H24: at (1.431, 4.409, -1.955)
H25: at (3.015, 2.523, -1.574)
H26: at (2.272, 0.540, -0.287)

N[C@H]1C=C[C@H](Br)C=C1

Relaxed:
N1: at (-1.298, 1.933, -0.442)
C2: at (-0.479, 0.766, -0.795)
C3: at (0.918, 0.826, -0.251)
C4: at (1.474, -0.131, 0.493)
C5: at (0.759, -1.386, 0.837)
Br6: at (1.749, -2.909, 0.020)
C7: at (-0.649, -1.438, 0.373)
C8: at (-1.201, -0.470, -0.360)
H9: at (-0.894, 2.775, -0.831)
H10: at (-1.302, 2.047, 0.565)
H11: at (-0.425, 0.758, -1.889)
H12: at (1.483, 1.725, -0.474)
H13: at (2.483, -0.024, 0.867)
H14: at (0.843, -1.619, 1.895)
H15: at (-1.224, -2.310, 0.655)
H16: at (-2.238, -0.541, -0.663)

5.196 eV higher:
N1: at (-1.299, 1.955, -0.314)
C2: at (-0.600, 0.842, -0.837)
C3: at (0.836, 0.866, -0.282)
C4: at (1.457, -0.163, 0.543)
C5: at (0.638, -1.357, 0.827)
Br6: at (1.753, -2.799, -0.070)
C7: at (-0.718, -1.309, 0.336)
C8: at (-1.206, -0.507, -0.467)
H9: at (-0.871, 2.730, -1.014)
H10: at (-1.303, 2.031, 0.438)
H11: at (-0.431, 0.882, -1.915)
H12: at (1.462, 1.728, -0.366)
H13: at (2.564, 0.065, 0.905)
H14: at (0.764, -1.631, 2.010)
H15: at (-1.308, -2.250, 0.662)
H16: at (-2.173, -0.541, -0.555)

C=CCO/C=C\S

0.517 eV higher:
C1: at (0.376, -0.202, 1.915)
C2: at (-0.842, 0.254, 1.637)
C3: at (-1.480, 0.205, 0.283)
O4: at (-0.631, -0.329, -0.718)
C5: at (0.314, 0.537, -1.180)
C6: at (1.395, 0.103, -1.827)
S7: at (1.664, -1.637, -2.043)
H8: at (1.001, -0.645, 1.152)
H9: at (0.774, -0.139, 2.917)
H10: at (-1.452, 0.696, 2.417)
H11: at (-2.358, -0.440, 0.303)
H12: at (-1.815, 1.205, -0.013)
H13: at (0.126, 1.591, -1.018)
H14: at (2.100, 0.817, -2.221)
H15: at (0.697, -2.076, -1.535)

Relaxed:
C1: at (0.376, -0.202, 1.915)
C2: at (-0.842, 0.254, 1.637)
C3: at (-1.480, 0.205, 0.283)
O4: at (-0.631, -0.329, -0.718)
C5: at (0.314, 0.537, -1.180)
C6: at (1.395, 0.103, -1.827)
S7: at (1.795, -1.577, -2.113)
H8: at (1.001, -0.645, 1.152)
H9: at (0.774, -0.139, 2.917)
H10: at (-1.452, 0.696, 2.417)
H11: at (-2.358, -0.440, 0.303)
H12: at (-1.815, 1.205, -0.013)
H13: at (0.126, 1.591, -1.018)
H14: at (2.100, 0.817, -2.221)
H15: at (0.697, -2.076, -1.535)

CN(C)C[C@@](O)(C#N)c1ccc(C(F)(F)F)cc1

Relaxed:
C1: at (2.418, -2.922, 0.320)
N2: at (1.921, -2.047, -0.734)
C3: at (1.723, -2.805, -1.966)
C4: at (0.721, -1.339, -0.315)
C5: at (0.717, 0.102, -0.886)
O6: at (2.005, 0.631, -0.741)
C7: at (0.337, 0.087, -2.323)
N8: at (0.024, 0.050, -3.436)
C9: at (-0.288, 0.939, -0.118)
C10: at (0.147, 1.743, 0.930)
C11: at (-0.774, 2.461, 1.686)
C12: at (-2.127, 2.368, 1.394)
C13: at (-3.142, 3.141, 2.182)
F14: at (-2.611, 3.725, 3.259)
F15: at (-3.707, 4.108, 1.445)
F16: at (-4.138, 2.353, 2.606)
C17: at (-2.568, 1.567, 0.345)
C18: at (-1.648, 0.856, -0.411)
H19: at (1.703, -3.716, 0.571)
H20: at (3.344, -3.388, -0.012)
H21: at (2.624, -2.341, 1.215)
H22: at (1.000, -3.620, -1.825)
H23: at (2.674, -3.235, -2.274)
H24: at (1.367, -2.157, -2.761)
H25: at (0.745, -1.221, 0.767)
H26: at (-0.205, -1.861, -0.583)
H27: at (2.584, -0.146, -0.843)
H28: at (1.203, 1.814, 1.139)
H29: at (-0.437, 3.090, 2.496)
H30: at (-3.623, 1.507, 0.117)
H31: at (-1.990, 0.254, -1.242)

1.075 eV higher:
C1: at (2.418, -2.922, 0.320)
N2: at (1.921, -2.047, -0.734)
C3: at (1.723, -2.805, -1.966)
C4: at (0.716, -1.362, -0.532)
C5: at (0.717, 0.102, -0.886)
O6: at (2.005, 0.631, -0.741)
C7: at (0.337, 0.087, -2.323)
N8: at (0.024, 0.050, -3.436)
C9: at (-0.288, 0.939, -0.118)
C10: at (0.147, 1.743, 0.930)
C11: at (-0.774, 2.461, 1.686)
C12: at (-2.127, 2.368, 1.394)
C13: at (-3.142, 3.141, 2.182)
F14: at (-2.611, 3.725, 3.259)
F15: at (-3.707, 4.108, 1.445)
F16: at (-4.138, 2.353, 2.606)
C17: at (-2.568, 1.567, 0.345)
C18: at (-1.648, 0.856, -0.411)
H19: at (1.703, -3.716, 0.571)
H20: at (3.344, -3.388, -0.012)
H21: at (2.624, -2.341, 1.215)
H22: at (1.000, -3.620, -1.825)
H23: at (2.674, -3.235, -2.274)
H24: at (1.367, -2.157, -2.761)
H25: at (0.745, -1.221, 0.767)
H26: at (-0.205, -1.861, -0.583)
H27: at (2.584, -0.146, -0.843)
H28: at (1.203, 1.814, 1.139)
H29: at (-0.437, 3.090, 2.496)
H30: at (-3.623, 1.507, 0.117)
H31: at (-1.990, 0.254, -1.242)

CC/C(CB(O)O)=N/O

Relaxed:
C1: at (-1.412, -1.355, 0.985)
C2: at (-1.307, -1.184, -0.528)
C3: at (-0.366, -0.076, -0.894)
C4: at (1.080, -0.194, -0.519)
B5: at (1.459, 0.668, 0.759)
O6: at (2.045, 0.039, 1.814)
O7: at (1.222, 2.004, 0.827)
N8: at (-0.894, 0.930, -1.483)
O9: at (0.082, 1.943, -1.734)
H10: at (-0.440, -1.560, 1.432)
H11: at (-1.812, -0.452, 1.445)
H12: at (-2.074, -2.183, 1.230)
H13: at (-0.940, -2.108, -0.978)
H14: at (-2.283, -0.966, -0.958)
H15: at (1.325, -1.240, -0.348)
H16: at (1.682, 0.171, -1.354)
H17: at (2.246, 0.657, 2.521)
H18: at (0.816, 2.320, 0.011)
H19: at (-0.430, 2.585, -2.229)

1.158 eV higher:
C1: at (-1.412, -1.355, 0.985)
C2: at (-1.307, -1.184, -0.528)
C3: at (-0.366, -0.076, -0.894)
C4: at (1.080, -0.194, -0.519)
B5: at (1.459, 0.668, 0.759)
O6: at (2.045, 0.039, 1.814)
O7: at (1.222, 2.004, 0.827)
N8: at (-0.894, 0.930, -1.483)
O9: at (0.082, 1.943, -1.734)
H10: at (-0.440, -1.560, 1.432)
H11: at (-1.812, -0.452, 1.445)
H12: at (-2.074, -2.183, 1.230)
H13: at (-0.940, -2.108, -0.978)
H14: at (-2.283, -0.966, -0.958)
H15: at (1.325, -1.240, -0.348)
H16: at (1.682, 0.171, -1.354)
H17: at (2.246, 0.657, 2.521)
H18: at (0.816, 2.320, 0.011)
H19: at (-0.583, 2.778, -2.379)